Calculated tautomers (gas phase, 298.15 K, from a machine-learned potential, ±0.5 kcal/mol)

| tautomer A | tautomer B | ΔH (A to B) (kcal/mol) | ΔG (A to B) (kcal/mol) |
| --- | --- | --- | --- |
| COCCC(=O)CO | COCC=C(O)CO | 10.8 | 11.2 |
| COCCC(=O)CO | COCCC(O)=CO | 7.2 | 7.9 |
| COCCC(=O)CO | COCCC(O)C=O | 2.5 | 3.0 |
| COC(=O)C(N)C(=O)NCSC | COC(O)=C(N)C(=O)NCSC | 8.9 | 9.4 |
| COC(=O)C(N)C(=O)NCSC | COC(=O)C(N)=C(O)NCSC | 7.9 | 8.4 |
| COC(=O)C(N)C(=O)NCSC | COC(O)=C(N)C(O)=NCSC | 21.2 | 22.0 |
| COC(=O)C(N)C(=O)NCSC | COC(O)C(=N)C(=O)NCSC | 22.2 | 21.9 |